# Enthalpies of isomers, computed (isolated molecules, 298.15 K)

## C10H19BO2S2 (±0.011 eV)

isomer: enthalpy above the lowest of these (eV)
- C=C[C@H]1CCC[C@@H](SC)C[C@H](B(O)O)S1: 0.000
- C=C[C@H]1CCC[C@H](SC)C[C@H](B(O)O)S1: 0.072
- C=C[C@H]1CCC[C@@H](SC)C[C@@H](B(O)O)S1: 0.091
- C=C[C@H]1CCC[C@H](SC)C[C@@H](B(O)O)S1: 0.148

## C19H29N3OS (±0.015 eV)

- CNc1cn(CO)c(C#N)c1C[C@H]1CC[C@@H]2CCCCS[C@@H]2CC1: 0.000
- CNc1cn(CO)c(C#N)c1C[C@H]1CC[C@@H]2CCCCS[C@H]2CC1: 0.029
- CNc1cn(CO)c(C#N)c1C[C@H]1CC[C@H]2CCCCS[C@@H]2CC1: 0.079
- CNc1cn(CO)c(C#N)c1C[C@H]1CC[C@H]2CCCCS[C@H]2CC1: 0.087

## C6H11NO3 (±0.009 eV)

- C/C=N/OC(=O)CCCO: 0.000
- C/C=N\OC(=O)CCCO: 0.032

## C3H10Si2 (±0.007 eV)

- [SiH3][C@H]1C[C@@H]1[SiH3]: 0.000
- [SiH3][C@H]1C[C@H]1[SiH3]: 0.096